## Bond dissociation enthalpies, computed (gas phase, 298.15 K, ±0.4 kcal/mol)

### CSC=CCO

bond,radicals formed,bond dissociation enthalpy (kcal/mol)
C-S,[CH3] + OCC=C[S],67.2
C-O,[CH2]C=CSC + [OH],76.0
C-H,CSC=C[CH]O + [H],78.2
C-S,C[S] + [CH]=CCO,85.1
C-H,[CH2]SC=CCO + [H],94.0
C-C,[CH]=CSC + [CH2]O,97.9
C-H,CS[C]=CCO + [H],103.1
O-H,CSC=CC[O] + [H],105.3
C-H,CSC=[C]CO + [H],109.4

### CSC=CCc1ccccc1

bond,radicals formed,bond dissociation enthalpy (kcal/mol)
C-S,[CH3] + [S]C=CCc1ccccc1,66.3
C-H,CSC=C[CH]c1ccccc1 + [H],79.3
C-C,[CH2]C=CSC + [c]1ccccc1,85.1
C-S,C[S] + [CH]=CCc1ccccc1,85.7
C-C,[CH]=CSC + [CH2]c1ccccc1,89.4
C-H,[CH2]SC=CCc1ccccc1 + [H],93.8
C-H,CS[C]=CCc1ccccc1 + [H],103.3
C-H,CSC=[C]Cc1ccccc1 + [H],108.3
C-H,CSC=CCc1c[c]ccc1 + [H],112.4
C-H,CSC=CCc1[c]cccc1 + [H],112.5
C-H,CSC=CCc1cc[c]cc1 + [H],112.8

### CSC=CCl

bond,radicals formed,bond dissociation enthalpy (kcal/mol)
C-S,[CH3] + [S]C=CCl,66.5
C-S,C[S] + [CH]=CCl,86.2
C-H,[CH2]SC=CCl + [H],94.2
C-Cl,[CH]=CSC + [Cl],95.5
C-H,CS[C]=CCl + [H],103.4
C-H,CSC=[C]Cl + [H],109.7

### CSC=CN

bond,radicals formed,bond dissociation enthalpy (kcal/mol)
C-S,[CH3] + NC=C[S],57.2
N-H,CSC=C[NH] + [H],84.4
C-S,C[S] + [CH]=CN,88.3
C-H,[CH2]SC=CN + [H],94.1
C-N,[CH]=CSC + [NH2],104.5
C-H,CS[C]=CN + [H],104.9
C-H,CSC=[C]N + [H],108.1